A distorted molecule: calculated positions (bohr) and forces (hartree/bohr, ±0.00018); atoms in the order of the SMILES, hydrogens last

# C=CC[C@@H]1CC[C@H]1c1ccc([N+](=O)[O-])cc1

Energy above the relaxed shape: 0.2329 hartree

C1: at (1.924, 4.950, -2.871); force (0.0242, 0.0461, 0.0456)
C2: at (3.482, 3.177, -2.000); force (0.0091, -0.0322, 0.0110)
C3: at (3.843, 0.730, -3.600); force (-0.0070, 0.0106, 0.0737)
C4: at (2.581, -1.654, -2.042); force (0.0906, 0.0370, -0.0682)
C5: at (2.709, -4.226, -3.766); force (-0.0368, 0.0067, 0.1205)
C6: at (-0.165, -4.439, -2.141); force (0.0720, -0.0101, -0.0344)
C7: at (-0.217, -1.540, -1.954); force (-0.0163, -0.0599, 0.0262)
C8: at (-1.411, -0.889, 0.530); force (0.0182, 0.0351, -0.0365)
C9: at (-0.736, -1.522, 2.921); force (0.1043, -0.1098, -0.0207)
C10: at (-1.501, -0.482, 5.011); force (-0.0667, 0.0507, 0.0734)
C11: at (-3.524, 1.475, 4.741); force (0.0440, -0.0771, 0.0437)
N12: at (-4.816, 2.092, 7.199); force (-0.0667, 0.1455, -0.3533)
O13: at (-6.347, 3.751, 6.720); force (-0.0414, 0.0218, 0.0398)
O14: at (-4.073, 1.232, 8.838); force (0.0990, -0.1409, 0.3253)
C15: at (-4.473, 2.080, 2.495); force (0.1724, -0.1283, -0.0051)
C16: at (-2.941, 1.053, 0.487); force (-0.1213, 0.0686, -0.0337)
H17: at (1.844, 6.744, -1.639); force (-0.0091, -0.0265, -0.0283)
H18: at (1.307, 4.917, -4.795); force (-0.0111, 0.0006, -0.0035)
H19: at (4.546, 3.264, -0.005); force (-0.0293, -0.0008, -0.0485)
H20: at (3.121, 0.905, -5.428); force (-0.0295, 0.0041, -0.0258)
H21: at (5.808, 0.845, -4.014); force (0.0265, -0.0250, 0.0075)
H22: at (3.631, -1.742, -0.208); force (-0.0172, -0.0058, -0.0137)
H23: at (4.066, -5.702, -3.200); force (-0.0061, 0.0095, -0.0005)
H24: at (2.840, -3.879, -5.658); force (-0.0098, 0.0109, -0.0503)
H25: at (-1.599, -5.185, -3.183); force (-0.0434, -0.0277, -0.0236)
H26: at (0.360, -5.609, -0.505); force (-0.0083, 0.0138, -0.0014)
H27: at (-1.227, -0.926, -3.737); force (0.0150, 0.0066, 0.0272)
H28: at (0.786, -3.151, 2.935); force (-0.0300, 0.0304, 0.0112)
H29: at (-1.095, -1.179, 6.988); force (0.0013, 0.0108, -0.0313)
H30: at (-5.685, 3.303, 2.477); force (-0.1401, 0.1323, -0.0222)
H31: at (-3.771, 1.621, -1.316); force (0.0136, 0.0034, -0.0040)